Computed conformers of CO/C(C[Si](C)(C)C)=N/Cc1cccs1 (isolated molecules, atoms numbered as in the SMILES, hydrogens last, ±0.4 kJ/mol)

conformer  shape                                                                                            relative energy (kJ/mol)
1          C1-O2-C3-C4 -178°; O2-C3-C4-Si5 64°; C3-C4-Si5-C6 34°; C3-N9-C10-C11 82°; N9-C10-C11-C12 -123°   0.00
2          C1-O2-C3-C4 -178°; O2-C3-C4-Si5 64°; C3-C4-Si5-C6 156°; C3-N9-C10-C11 85°; N9-C10-C11-C12 54°    2.76
3          C1-O2-C3-C4 -179°; O2-C3-C4-Si5 83°; C3-C4-Si5-C6 -62°; C3-N9-C10-C11 -87°; N9-C10-C11-C12 136°  6.13
4          C1-O2-C3-C4 -178°; O2-C3-C4-Si5 82°; C3-C4-Si5-C6 177°; C3-N9-C10-C11 -81°; N9-C10-C11-C12 -18°  6.92